One bond to hydrogen stretched or pressed: computed positions (Å) and forces (eV/Å, ±0.009); atoms in the order of the SMILES, hydrogens last

molecule	bond	relaxed length (Å)	length (Å)	force on H, away from its neighbour (eV/Å)	energy above the relaxed shape (eV)
CC[C@@H]1CC[C@@H](S)C1=O	C5–H18	1.09	1.00	3.69	0.15

**CC[C@@H]1CC[C@@H](S)C1=O**

atom	x (Å)	y (Å)	z (Å)	Fx (eV/Å)	Fy (eV/Å)	Fz (eV/Å)
C1	-0.24	-0.07	-2.84	0.02	-0.01	0.01
C2	-0.09	-0.89	-1.57	-0.04	0.00	0.01
C3	-0.39	-0.08	-0.32	0.01	0.00	-0.01
C4	0.55	1.09	0.00	0.05	-0.03	-0.03
C5	0.39	1.29	1.51	3.04	-1.61	-0.66
C6	0.34	-0.13	2.05	0.10	-0.02	0.00
S7	-0.48	-0.28	3.65	0.00	0.00	0.00
C8	-0.35	-0.93	0.95	-0.02	-0.04	0.00
O9	-0.78	-2.05	1.07	0.00	0.03	0.00
H10	0.45	0.78	-2.86	0.00	0.01	0.00
H11	-1.25	0.33	-2.93	-0.02	0.00	-0.01
H12	-0.05	-0.67	-3.73	0.00	0.00	0.00
H13	-0.75	-1.75	-1.60	0.00	0.00	0.00
H14	0.93	-1.28	-1.50	0.03	-0.01	0.00
H15	-1.42	0.29	-0.37	-0.01	0.00	0.00
H16	0.31	1.98	-0.57	0.00	0.00	0.01
H17	1.57	0.80	-0.24	-0.01	0.00	0.00
H18	-0.47	1.76	1.71	-3.20	1.70	0.71
H19	1.20	1.88	1.94	0.06	-0.03	-0.02
H20	1.36	-0.53	2.13	-0.02	-0.01	0.00
H21	-0.76	-1.58	3.51	0.00	0.00	0.00